Calculated positions (Å) and forces (eV/Å, ±0.009), distorted molecules. Atoms in the order of the SMILES, hydrogens last

C=CCN(C=O)COc1ccccc1

Energy above the relaxed shape: 6.741 eV

atom,x (Å),y (Å),z (Å),Fx (eV/Å),Fy (eV/Å),Fz (eV/Å)
C1,0.258,3.525,-1.759,-3.218,0.234,3.108
C2,-0.534,3.225,-0.688,-0.078,0.413,-0.202
C3,-0.092,2.097,0.381,-9.659,3.151,0.051
N4,-1.260,0.997,0.137,1.060,1.143,2.944
C5,-2.070,0.655,1.282,11.834,14.017,-1.126
O6,-2.852,-0.078,1.262,-11.552,-11.420,0.696
C7,-1.273,0.178,-1.066,1.669,-1.726,5.907
O8,0.141,-0.365,-1.120,-1.800,2.997,-4.065
C9,0.655,-1.286,-0.398,-1.874,-3.079,4.537
C10,1.975,-1.709,-0.403,-2.637,8.703,-8.069
C11,2.329,-2.753,0.170,3.852,-6.726,6.971
C12,1.499,-3.334,1.261,5.272,-2.346,-2.071
C13,0.214,-2.899,1.307,2.717,-8.527,8.304
C14,-0.111,-1.944,0.595,-6.718,8.193,-5.475
H15,1.139,3.073,-1.849,3.499,-1.921,-0.388
H16,0.119,4.353,-2.366,-0.842,1.182,-1.243
H17,-1.579,3.778,-0.650,2.254,-1.391,0.553
H18,-0.246,2.515,1.470,0.679,-1.162,-2.221
H19,0.726,1.668,0.104,5.307,-2.286,-1.097
H20,-1.914,1.608,2.039,-0.200,-2.270,-0.745
H21,-1.396,0.922,-1.730,0.141,1.333,-3.710
H22,-2.145,-0.518,-0.872,1.377,0.244,-0.894
H23,2.493,-1.150,-1.256,0.251,-1.008,1.436
H24,3.445,-2.893,0.092,-1.331,-0.929,0.319
H25,2.067,-4.206,1.816,-1.885,1.857,-0.832
H26,-0.370,-3.389,2.181,0.322,1.181,-1.858
H27,-1.206,-1.669,0.776,1.556,0.141,-0.832

Bond to hydrogen, length, relaxed length, force on H away from its neighbour:
C1–H15 0.994 1.083 4.009
C1–H16 1.036 1.081 1.786
C2–H17 1.183 1.085 -2.624
C3–H18 1.177 1.091 -2.557
C3–H19 0.964 1.090 5.834
C5–H20 1.227 1.100 -2.248
C7–H21 1.005 1.087 3.422
C7–H22 1.132 1.087 -1.363
C10–H23 1.144 1.081 -1.450
C11–H24 1.127 1.081 -1.224
C12–H25 1.179 1.080 -2.672
C13–H26 1.160 1.081 -2.061
C14–H27 1.143 1.080 -1.588

C#C/C=C\O[C@H](C=C)CN

Energy above the relaxed shape: 1.498 eV

atom,x (Å),y (Å),z (Å),Fx (eV/Å),Fy (eV/Å),Fz (eV/Å)
C1,0.060,-0.120,3.900,3.271,0.482,3.280
C2,-0.752,-0.191,3.032,-1.280,-0.276,-1.176
C3,-1.729,-0.334,2.027,-2.678,0.366,-1.124
C4,-1.494,-0.063,0.702,0.119,-1.555,1.868
O5,-0.271,0.116,0.278,2.902,1.297,-2.129
C6,-0.019,0.199,-1.248,1.097,-0.202,2.779
C7,0.234,-1.181,-1.749,-0.914,-0.180,4.913
C8,0.295,-2.252,-0.923,0.215,-0.546,-5.105
C9,1.250,1.079,-1.471,-4.649,2.003,3.240
N10,0.855,2.512,-1.026,0.081,-2.534,-2.220
H11,0.862,-0.003,4.710,-1.905,-0.302,-1.882
H12,-2.840,-0.556,2.287,2.258,0.399,-0.285
H13,-2.152,-0.309,-0.075,-1.580,0.063,-0.664
H14,-0.911,0.672,-1.598,-0.439,0.295,-0.744
H15,0.207,-1.206,-2.742,0.238,-0.744,-4.053
H16,0.370,-3.251,-1.410,0.112,0.830,0.651
H17,0.212,-2.189,0.076,-0.194,0.284,3.171
H18,1.457,1.029,-2.464,0.830,0.194,-2.823
H19,1.991,0.694,-0.863,1.726,-0.902,0.991
H20,1.662,3.054,-1.202,0.796,0.962,0.167
H21,0.675,2.458,-0.057,-0.006,0.066,1.145

Bond to hydrogen, length, relaxed length, force on H away from its neighbour:
C1–H11 1.146 1.061 -2.695
C3–H12 1.162 1.079 -2.298
C4–H13 1.047 1.084 1.470
C6–H14 1.069 1.096 0.741
C7–H15 0.994 1.084 4.062
C8–H16 1.114 1.080 -1.021
C8–H17 1.004 1.081 3.188
C9–H18 1.016 1.091 2.920
C9–H19 1.033 1.096 2.158
N10–H20 0.988 1.011 1.148
N10–H21 0.987 1.012 1.122

FC(F)(F)O/C=C/c1ccc(C(F)(F)F)cc1

Energy above the relaxed shape: 2.078 eV

atom,x (Å),y (Å),z (Å),Fx (eV/Å),Fy (eV/Å),Fz (eV/Å)
F1,2.442,-0.570,-4.300,-0.453,0.980,0.392
C2,2.202,0.765,-4.118,1.919,-2.390,4.564
F3,3.301,1.224,-3.376,-1.596,-0.603,-0.715
F4,2.209,1.326,-5.204,-0.234,2.155,-4.031
O5,1.031,1.005,-3.474,0.268,0.436,-1.163
C6,0.880,0.520,-2.238,-1.306,-1.843,4.655
C7,-0.198,0.912,-1.392,4.078,-1.633,-3.981
C8,-0.446,0.335,-0.103,-1.176,1.310,-0.549
C9,0.062,-0.879,0.307,-1.733,1.338,2.638
C10,-0.207,-1.368,1.583,-0.779,1.355,-0.108
C11,-1.013,-0.605,2.469,2.966,-1.048,-5.399
C12,-1.289,-1.156,3.719,-2.822,1.034,5.314
F13,-0.406,-1.918,4.275,1.901,-1.509,-0.386
F14,-2.453,-1.841,3.827,-0.040,0.011,-0.875
F15,-1.436,-0.156,4.665,-0.190,0.270,-0.607
C16,-1.425,0.584,1.932,-4.776,2.872,5.662
C17,-1.320,1.106,0.710,3.038,-2.238,-1.761
H18,1.604,-0.326,-1.876,-1.184,1.906,-0.978
H19,-0.834,1.594,-1.893,-0.827,0.816,0.248
H20,0.613,-1.409,-0.338,1.979,-2.016,-2.128
H21,0.184,-2.293,1.876,0.482,-1.207,0.386
H22,-2.098,1.182,2.690,1.337,-0.939,-1.430
H23,-1.569,2.053,0.326,-0.851,0.942,0.251

Bond to hydrogen, length, relaxed length, force on H away from its neighbour:
C6–H18 1.171 1.080 -2.412
C7–H19 1.059 1.083 0.905
C9–H20 1.000 1.081 3.531
C10–H21 1.046 1.081 1.356
C16–H22 1.177 1.080 -2.163
C17–H23 1.052 1.080 0.958

NCC(=O)/C=C\C=O

Energy above the relaxed shape: 0.212 eV

atom,x (Å),y (Å),z (Å),Fx (eV/Å),Fy (eV/Å),Fz (eV/Å)
N1,-0.868,-0.223,2.775,-1.659,-0.099,-0.520
C2,0.023,-0.603,1.703,-0.207,-0.493,0.848
C3,-0.208,0.028,0.359,2.290,-1.348,0.480
O4,-1.045,0.852,0.203,-1.622,1.445,-0.694
C5,0.794,-0.442,-0.668,-1.807,1.489,-0.334
C6,0.832,-0.018,-1.931,-0.044,0.237,-1.070
C7,-0.087,0.973,-2.611,0.449,-0.735,1.935
O8,0.111,1.265,-3.745,0.301,0.413,-2.023
H9,-1.857,-0.379,2.465,1.195,-0.048,0.376
H10,-0.854,0.779,2.862,0.204,0.401,0.166
H11,1.037,-0.429,2.058,0.255,0.149,-0.314
H12,-0.042,-1.680,1.587,0.042,-0.316,-0.159
H13,1.510,-1.119,-0.351,1.195,-1.236,0.676
H14,1.601,-0.401,-2.614,-0.302,0.170,0.302
H15,-0.879,1.440,-2.038,-0.290,-0.031,0.331

Bond to hydrogen, length, relaxed length, force on H away from its neighbour:
N1–H9 1.048 1.012 -1.232
N1–H10 1.006 1.012 0.417
C2–H11 1.088 1.093 0.159
C2–H12 1.085 1.094 0.328
C5–H13 1.035 1.084 1.842
C6–H14 1.098 1.083 -0.459
C7–H15 1.083 1.093 0.374